**Computed conformers of NC/C(=C/c1ccccc1O)c1c[nH]c(C(=O)Oc2nnno2)n1 (gas phase, atoms numbered as in the SMILES, hydrogens last, ±0.1 kcal/mol)**

conformer: shape | ΔE (kcal/mol)
1: H25-N1-C2-C3 52°; N1-C2-C3-C4 -116°; C3-C4-C5-C6 -112°; C9-C10-O11-H34 180°; C2-C3-C12-C13 -166° | 0.00
2: H25-N1-C2-C3 167°; N1-C2-C3-C4 -4°; C3-C4-C5-C6 -115°; C9-C10-O11-H34 -180°; C2-C3-C12-C13 -157° | 0.62
3: H25-N1-C2-C3 -76°; N1-C2-C3-C4 -4°; C3-C4-C5-C6 -111°; C9-C10-O11-H34 179°; C2-C3-C12-C13 -160° | 0.68
4: H25-N1-C2-C3 -175°; N1-C2-C3-C4 -112°; C3-C4-C5-C6 -113°; C9-C10-O11-H34 128°; C2-C3-C12-C13 -38°; hydrogen bond O11-H···N24 1.83 Å | 1.13